**Enthalpies of isomers, calculated (gas phase, 298.15 K)**

C6H8F3NO3 (±0.6 kcal/mol):

isomer: enthalpy above the lowest of these (kcal/mol)
CC(=O)O[C@H](CC(F)(F)F)C(N)=O: 0.0
CC(=O)N[C@H](O)C(=O)CC(F)(F)F: 13.4
O=C(O)N1CCO[C@H](C(F)(F)F)C1: 16.4
CC(=O)CNC(=O)COC(F)(F)F: 18.0
C/N=C(/CCC(=O)O)OC(F)(F)F: 20.3
CO/C(CC(=O)O)=N/CC(F)(F)F: 24.3
CN(/C=C/C(=O)O)COC(F)(F)F: 26.6
CC(=O)N[C@H](O)/C=C/OC(F)(F)F: 28.5
C=C[C@H](OC(=O)CN)OC(F)(F)F: 37.1
C=CC[C@H](NOC(F)(F)F)C(=O)O: 61.6
CC(=O)CC/C(=N\O)OC(F)(F)F: 62.8
O=C(CCCO)O/N=C/C(F)(F)F: 68.6

C9H10N2O2 (±0.6 kcal/mol):

NC(=O)CC(=O)Cc1ccncc1: 0.0
O=C(O)CC/N=C/c1ccncc1: 9.4
CC(=O)OC/N=C/c1ccncc1: 17.4
NCC(=O)C(=O)Cc1ccncc1: 23.2

C7H14O2 (±0.19 kcal/mol):

OC[C@@H]1CC[C@@H](O)CC1: 0.0
OC[C@@H]1CC[C@H](O)CC1: 0.3

C8H11N (±0.4 kcal/mol):

CC(C)(C)C1=C[C@H]1C#N: 0.0
CC(C)[C@H]1C=C1CC#N: 7.0

C5H5NO2 (±0.18 kcal/mol):

C/C(=C\C#N)C(=O)O: 0.0
C/C(=C/C#N)C(=O)O: 3.3

C5H5N3O2 (±0.5 kcal/mol):

N#CC[C@H]1NC(=O)NC1=O: 0.0
NC(=O)c1ccnc(O)n1: 0.6
NC(=O)c1nccc(O)n1: 4.0
N#C[C@H]1C(=O)NC(=O)[C@@H]1N: 12.1
NC(=O)c1cc(C=O)[nH]n1: 22.4
NC(=O)c1cc(C=O)n[nH]1: 23.4
N#CCN(CC#N)C(=O)O: 27.3
Nc1cncc([N+](=O)[O-])c1: 86.6
Cc1nccc([N+](=O)[O-])n1: 87.7
2-nitroaminopyridine (O=[N+]([O-])Nc1ccccn1): 96.8
C=Cc1cc([N+](=O)[O-])[nH]n1: 111.0
C=Cc1cc([N+](=O)[O-])n[nH]1: 111.6

C13H20N4O (±0.8 kcal/mol):

c1ncc(O[C@H]2CCCC[C@H]3NCCC[C@@H]32)nn1: 0.0
c1n[nH]nc1O[C@H]1CC[C@H]2CCN[C@@H]3CC[C@]23C1: 6.5
C=C[C@]1(CCO)CCc2c(nnnc2N(C)C)C1: 23.7

C6H9NO4 (±0.2 kcal/mol):

C=C[C@H](O/C=C\CO)[N+](=O)[O-]: 0.0
C=C[C@H](O/C=C/CO)[N+](=O)[O-]: 0.3